Geometry of C=C[C@H](S/C=C\c1ccc(Cl)cc1)S(C)(=O)=O, C12H13ClO2S2, calculated (gas phase, Å, at the energy minimum)

30
C=C[C@H](S/C=C\c1ccc(Cl)cc1)S(C)(=O)=O C12H13ClO2S2
C 1.4288 -0.1227 -3.6538
C 0.3260 -0.8632 -3.5634
C -0.6037 -0.9106 -2.3876
S -0.1434 0.2500 -1.0882
C -1.6270 0.2853 -0.1564
C -1.7617 0.7905 1.0787
C -0.7378 1.3941 1.9331
C -0.8749 1.2841 3.3223
C 0.0724 1.8113 4.1865
C 1.1729 2.4746 3.6582
Cl 2.3623 3.1387 4.7259
C 1.3244 2.6250 2.2874
C 0.3692 2.0877 1.4330
S -0.7383 -2.6211 -1.7943
C 0.8351 -2.9632 -1.0746
O -0.8978 -3.4439 -2.9592
O -1.7330 -2.6506 -0.7630
H 1.7470 0.5455 -2.8659
H 2.0372 -0.1648 -4.5450
H 0.0417 -1.5229 -4.3725
H -1.6292 -0.7074 -2.7101
H -2.4793 -0.1681 -0.6415
H -2.7479 0.6994 1.5176
H -1.7337 0.7666 3.7289
H -0.0362 1.7144 5.2564
H 2.1729 3.1665 1.8964
H 0.4758 2.2493 0.3698
H 1.6098 -2.7785 -1.8136
H 0.9674 -2.3474 -0.1910
H 0.8010 -4.0185 -0.8138

Rotational constants (GHz): 0.774, 0.141, 0.134